Reaction energies (computed, gas phase, 298.15 K, from a machine-learned potential, ±0.9 kcal/mol):

| reaction | type | heat of reaction (kcal/mol) |
| --- | --- | --- |
| O=[N+]([O-])C1CCC2CCNCC21OCCl + water (O) ⇌ O=[N+]([O-])C1CCC2CCNCC21OCO + hydrogen chloride (Cl) | exchange of chlorine for hydroxyl | 1.7 |
| O=[N+]([O-])C1CCC2CCNCC21OCCl + 3 hydrogen ([H][H]) ⇌ NC1CCC2CCNCC12OCCl + 2 water (O) | reduction of the nitro group with hydrogen | -103.4 |
| O=[N+]([O-])C1CCC2CCNCC21OCCl + chlorine (ClCl) ⇌ O=[N+]([O-])C1(Cl)CCC2CCNCC21OCCl + hydrogen chloride (Cl) | chlorination of a saturated carbon | -20.9 |
| O=[N+]([O-])C1CCC2CCNCC21OCCl + chlorine (ClCl) ⇌ O=[N+]([O-])C1C(Cl)CC2CCNCC21OCCl + hydrogen chloride (Cl) | chlorination of a saturated carbon | -27.3 |